Conformers of COP(=O)(OC)O[C@@H](C)CC[N+](=O)[O-], computed (isolated molecules, atoms numbered as in the SMILES, hydrogens last, ±0.1 kcal/mol)

{"conformer": "1", "shape": "C1-O2-P3-O4 36°; O2-P3-O5-C6 -73°; O2-P3-O7-C8 -53°; P3-O7-C8-C9 117°; O7-C8-C10-C11 60°", "delta_e_kcal_per_mol": 0.00}
{"conformer": "2", "shape": "C1-O2-P3-O4 45°; O2-P3-O5-C6 -81°; O2-P3-O7-C8 177°; P3-O7-C8-C9 116°; O7-C8-C10-C11 56°", "delta_e_kcal_per_mol": 0.60}
{"conformer": "3", "shape": "C1-O2-P3-O4 -43°; O2-P3-O5-C6 82°; O2-P3-O7-C8 -172°; P3-O7-C8-C9 99°; O7-C8-C10-C11 61°", "delta_e_kcal_per_mol": 1.32}
{"conformer": "4", "shape": "C1-O2-P3-O4 -55°; O2-P3-O5-C6 -50°; O2-P3-O7-C8 -167°; P3-O7-C8-C9 -60°; O7-C8-C10-C11 41°", "delta_e_kcal_per_mol": 1.38}
{"conformer": "5", "shape": "C1-O2-P3-O4 -177°; O2-P3-O5-C6 86°; O2-P3-O7-C8 -178°; P3-O7-C8-C9 122°; O7-C8-C10-C11 -62°", "delta_e_kcal_per_mol": 2.07}